Calculated conformers of O=C[C@H]1CCC[C@H](S)O1 (gas phase, atoms numbered as in the SMILES, hydrogens last, ±0.4 kJ/mol)

conformer: shape | relative energy (kJ/mol)
- 1: O1-C2-C3-C4 37°; C6-C7-S8-H19 171°; C2 on C3 equatorial; S8 on C7 axial | 0.00
- 2: O1-C2-C3-C4 39°; C6-C7-S8-H19 -34°; C2 on C3 equatorial; S8 on C7 axial | 4.30
- 3: O1-C2-C3-C4 -122°; C6-C7-S8-H19 174°; C2 on C3 equatorial; S8 on C7 axial | 8.91
- 4: O1-C2-C3-C4 24°; C6-C7-S8-H19 -52°; C2 on C3 axial; S8 on C7 equatorial | 9.40